Relaxed molecules: computed positions (Å); atoms in no particular order

atom x y z
C1 -0.038 -0.467 1.343
O2 -1.101 -0.247 1.943
H3 -0.806 1.575 -2.707
O4 -1.361 1.880 0.574
C5 0.474 0.427 0.337
C6 -0.750 2.550 -2.227
C7 0.018 -2.905 1.020
H8 0.740 -1.851 2.733
C9 0.561 -3.699 0.102
H10 -0.426 3.279 -2.968
H11 -1.746 2.823 -1.886
H12 -1.549 1.159 1.233
H13 1.224 2.239 -1.388
C14 -0.214 1.556 -0.001
H15 1.402 0.203 -0.162
C16 0.227 2.517 -1.053
H17 0.289 3.507 -0.597
C18 0.724 -1.738 1.648
H19 0.006 -4.520 -0.328
H20 1.577 -3.549 -0.241
H21 1.748 -1.675 1.280
H22 -1.003 -3.067 1.347

Bonds of each atom but hydrogen, with their lengths:
C1: O2 1.240, C5 1.440, C18 1.513
O2: C1 1.240
O4: H12 0.995, C14 1.323
C5: C1 1.440, C14 1.365, H15 1.077
C6: H3 1.088, H10 1.089, H11 1.088, C16 1.528
C7: C9 1.330, C18 1.502, H22 1.084
C9: C7 1.330, H19 1.080, H20 1.083
C14: O4 1.323, C5 1.365, C16 1.492
C16: C6 1.528, H13 1.088, C14 1.492, H17 1.092
C18: C1 1.513, C7 1.502, H8 1.091, H21 1.090

Double bonds: C1=O2, C5=C14, C7=C9

SMILES: C=CCC(=O)/C=C(\O)CC

Atoms in the order of the SMILES: C9, C7, C18, C1, O2, C5, C14, O4, C16, C6

atom x y z
H1 1.231 -0.128 -1.526
N2 -0.529 0.352 4.758
C3 -0.621 0.755 0.258
C4 -0.159 1.196 1.426
C5 -0.550 -0.006 -2.696
C6 0.609 0.328 2.387
H7 1.295 -1.768 2.553
C8 -0.438 -0.641 -0.251
C9 -0.032 0.342 3.713
H10 0.463 -2.535 0.434
C11 0.769 -1.087 1.898
H12 -1.151 1.443 -0.389
H13 -0.325 2.221 1.728
C14 0.273 -0.642 -1.621
H15 0.750 1.573 -3.197
H16 0.483 -1.681 -1.892
H17 1.604 0.763 2.540
H18 -1.430 -1.081 -0.412
H19 -0.833 1.494 -4.148
H20 -1.507 -0.474 -2.907
C21 -0.195 1.079 -3.381
C22 0.299 -1.503 0.725

Bonds of each atom but hydrogen, with their lengths:
N2: C9 1.157
C3: C4 1.331, C8 1.497, H12 1.083
C4: C3 1.331, C6 1.506, H13 1.081
C5: C14 1.496, H20 1.086, C21 1.331
C6: C4 1.506, C9 1.473, C11 1.506, H17 1.097
C8: C3 1.497, C14 1.544, H18 1.097, C22 1.496
C9: N2 1.157, C6 1.473
C11: C6 1.506, H7 1.081, C22 1.330
C14: H1 1.091, C5 1.496, C8 1.544, H16 1.094
C21: C5 1.331, H15 1.082, H19 1.081
C22: C8 1.496, H10 1.085, C11 1.330

Double bonds: C3=C4, C5=C21, C11=C22
Triple bond: N2#C9

SMILES: C=CC[C@H]1C=C[C@H](C#N)C=C1

Atoms in the order of the SMILES: C21, C5, C14, C8, C22, C11, C6, C9, N2, C4, C3